## Proton affinities (computed, gas phase, 298.15 K, ±0.02 eV)

### O=CCC(O)c1ccncc1

| ion formed | atom | proton affinity (eV) |
| --- | --- | --- |
| O=CCC(O)c1cc[nH+]cc1 | N | 9.802 |
| OC(CC=[OH+])c1ccncc1 | O | 8.521 |

### O=[N+]([O-])CC(O)Cc1ccccc1

| ion formed | atom | proton affinity (eV) |
| --- | --- | --- |
| O=[N+]([O-])CC([OH2+])Cc1ccccc1 | O | 8.527 |

### O=[N+]([O-])c1ccc(C(O)CCl)cc1

| ion formed | atom | proton affinity (eV) |
| --- | --- | --- |
| O=[N+]([O-])c1ccc(C([OH2+])CCl)cc1 | O | 7.889 |

### O=[N+]([O-])c1ccc(CC(O)C2CCC2)cc1

| ion formed | atom | proton affinity (eV) |
| --- | --- | --- |
| O=[N+]([O-])c1ccc(CC([OH2+])C2CCC2)cc1 | O | 8.335 |

### O=[N+]([O-])c1ccc(CC(O)CO)cc1

| ion formed | atom | proton affinity (eV) |
| --- | --- | --- |
| O=[N+]([O-])c1ccc(CC([OH2+])CO)cc1 | O | 8.409 |
| O=[N+]([O-])c1ccc(CC(O)C[OH2+])cc1 | O | 8.354 |

### OB(O)C(O)Cc1ccc(C(F)(F)F)cc1

| ion formed | atom | proton affinity (eV) |
| --- | --- | --- |
| OB(O)C([OH2+])Cc1ccc(C(F)(F)F)cc1 | O | 8.475 |
| OB([OH2+])C(O)Cc1ccc(C(F)(F)F)cc1 | O | 8.079 |

### OB(O)CC(O)C1CO1

| ion formed | atom | proton affinity (eV) |
| --- | --- | --- |
| OB(O)CC(O)C1C[OH+]1 | O | 8.751 |
| OB(O)CC([OH2+])C1CO1 | O | 8.741 |

### OC(Br)COC(F)(F)F

| ion formed | atom | proton affinity (eV) |
| --- | --- | --- |
| [OH2+]C(Br)COC(F)(F)F | O | 7.494 |
| OC(Br)C[OH+]C(F)(F)F | O | 7.301 |